# Computed bonds broken and formed (gas phase, 298.15 K, bond dissociation enthalpies in kJ/mol, from a machine-learned potential, ±1.8 kJ/mol)

CC(Cl)CF + C → CC(C)(Cl)CF + [H][H]; broken C-H in CC(Cl)CF 405.4, C-H in C 438.0; formed C-C in CC(C)(Cl)CF 371.9, H-H in [H][H] 435.4; ΔH 843.4 - 807.3 = 36.1 kJ/mol